# Geometry (calculated, isolated molecules, Å, at the energy minimum)

## COB(OC(F)(F)F)n1ncnn1, C3H4BF3N4O2

Rotational constants (GHz): 1.510, 0.506, 0.407

17
COB(OC(F)(F)F)n1ncnn1 C3H4BF3N4O2
C 1.227 -1.550 -1.304
O 1.286 -0.462 -0.377
B 0.286 0.200 0.183
O 0.504 1.242 1.050
C 1.738 1.675 1.380
F 2.464 0.723 1.957
F 2.408 2.118 0.321
F 1.611 2.673 2.236
N -1.148 -0.075 -0.037
N -2.143 0.634 0.512
C -3.204 0.029 0.029
N -2.893 -1.014 -0.788
N -1.600 -1.067 -0.820
H 0.681 -1.259 -2.196
H 0.737 -2.405 -0.850
H 2.255 -1.789 -1.551
H -4.211 0.326 0.255

## O=S(=O)(c1cncc([C@H](O)C2CCCCC2)n1)c1nccnn1, C14H17N5O3S

Rotational constants (GHz): 0.339, 0.192, 0.149

40
O=S(=O)(c1cncc([C@H](O)C2CCCCC2)n1)c1nccnn1 C14H17N5O3S
O 1.787 -4.429 1.670
S 1.891 -3.444 0.640
O 2.683 -3.661 -0.523
C 0.246 -2.986 0.160
C -0.855 -3.662 0.658
N -2.088 -3.310 0.280
C -2.179 -2.275 -0.550
C -1.061 -1.583 -1.027
C -1.140 -0.362 -1.905
O -0.276 -0.513 -3.015
C -0.815 0.898 -1.095
C -0.882 2.139 -1.981
C -0.545 3.402 -1.196
C -1.462 3.560 0.010
C -1.407 2.324 0.900
C -1.734 1.057 0.116
N 0.165 -1.963 -0.681
C 2.465 -1.916 1.406
N 3.784 -1.733 1.401
C 4.164 -0.614 1.992
C 3.218 0.260 2.534
N 1.918 -0.005 2.508
N 1.529 -1.144 1.930
H -0.743 -4.481 1.353
H -3.175 -1.974 -0.850
H -2.150 -0.276 -2.314
H 0.562 -0.844 -2.672
H 0.214 0.779 -0.731
H -0.214 2.019 -2.833
H -1.899 2.226 -2.383
H -0.615 4.275 -1.846
H 0.493 3.344 -0.854
H -2.489 3.706 -0.339
H -1.192 4.450 0.582
H -0.403 2.225 1.324
H -2.094 2.428 1.741
H -2.774 1.103 -0.231
H -1.654 0.192 0.777
H 5.224 -0.401 2.035
H 3.502 1.191 3.004

## O[C@H]1CCC[C@H](Br)C1, C6H11BrO

Rotational constants (GHz): 2.941, 0.736, 0.649

19
O[C@H]1CCC[C@H](Br)C1 C6H11BrO
O 1.703 0.491 1.160
C 0.619 1.127 0.485
C 0.641 0.826 -1.009
C 0.438 -0.660 -1.283
C -0.856 -1.161 -0.644
C -0.833 -0.874 0.844
Br -2.497 -1.496 1.665
C -0.655 0.604 1.134
H 2.524 0.823 0.791
H 0.672 2.209 0.643
H 1.585 1.173 -1.436
H -0.155 1.403 -1.488
H 1.282 -1.221 -0.878
H 0.415 -0.845 -2.357
H -0.987 -2.229 -0.817
H -1.714 -0.650 -1.089
H -0.057 -1.453 1.337
H -0.614 0.780 2.208
H -1.509 1.154 0.734

## O[C@H]1CCC[C@@H](Br)C1, C6H11BrO

Rotational constants (GHz): 2.761, 0.709, 0.586

19
O[C@H]1CCC[C@@H](Br)C1 C6H11BrO
O -1.890 1.134 -1.420
C -1.027 0.725 -0.369
C -1.231 -0.762 -0.168
C -0.304 -1.289 0.922
C 1.159 -0.991 0.597
C 1.341 0.499 0.389
Br 3.204 0.892 -0.061
C 0.430 1.032 -0.701
H -1.777 2.077 -1.556
H -1.300 1.246 0.559
H -2.275 -0.953 0.077
H -1.020 -1.264 -1.115
H -0.440 -2.364 1.044
H -0.564 -0.828 1.879
H 1.815 -1.340 1.393
H 1.448 -1.512 -0.319
H 1.179 1.036 1.323
H 0.574 2.108 -0.821
H 0.677 0.555 -1.652

## C=C(CC#N)CO/C=C\Cl, C7H8ClNO

Rotational constants (GHz): 1.608, 0.648, 0.518

18
C=C(CC#N)CO/C=C\Cl C7H8ClNO
C -0.493 0.310 -2.032
C -0.578 0.520 -0.720
C 0.190 1.589 0.018
C 1.046 2.389 -0.851
N 1.716 3.008 -1.561
C -1.463 -0.315 0.159
O -0.751 -0.815 1.291
C 0.191 -1.736 0.978
C 1.286 -1.918 1.711
Cl 1.649 -0.948 3.083
H 0.126 0.926 -2.668
H -1.057 -0.487 -2.497
H -0.503 2.256 0.535
H 0.806 1.129 0.794
H -2.269 0.282 0.582
H -1.896 -1.139 -0.413
H 0.008 -2.355 0.107
H 1.994 -2.696 1.484

## NCC1=CCC[C@H]1CCl, C7H12ClN

Rotational constants (GHz): 1.467, 1.273, 0.847

21
NCC1=CCC[C@H]1CCl C7H12ClN
N -1.820 -0.289 1.855
C -1.301 0.855 1.098
C -0.528 0.374 -0.085
C -0.733 0.701 -1.363
C 0.213 -0.009 -2.293
C 1.273 -0.578 -1.333
C 0.591 -0.634 0.044
C 1.510 -0.410 1.229
Cl 2.273 1.213 1.207
H -2.521 -0.772 1.307
H -2.277 0.028 2.699
H -2.073 1.554 0.761
H -0.631 1.407 1.761
H -1.513 1.369 -1.703
H 0.646 0.653 -3.043
H -0.311 -0.801 -2.834
H 2.111 0.116 -1.276
H 1.658 -1.547 -1.647
H 0.151 -1.623 0.218
H 0.956 -0.478 2.160
H 2.326 -1.128 1.238